# Conformers, computed (isolated molecules, atoms numbered as in the SMILES, hydrogens last, from a machine-learned potential, ±0.004 eV)

## O=[N+]([O-])[C@@H]1CCCC[C@@H]1[C@@H](O)c1cccc2cnccc12

conformer  shape                                                                                                                 relative energy (eV)
1          O1-N2-C4-C5 104°; C8-C9-C10-O11 66°; C9-C10-O11-H33 -175°; C9-C10-C12-C13 108°; N2 on C4 axial; C10 on C9 equatorial  0.000
2          O1-N2-C4-C5 104°; C8-C9-C10-O11 60°; C9-C10-O11-H33 179°; C9-C10-C12-C13 -72°; N2 on C4 axial; C10 on C9 equatorial   0.038
3          O1-N2-C4-C5 14°; C8-C9-C10-O11 31°; C9-C10-O11-H33 170°; C9-C10-C12-C13 115°; N2 on C4 equatorial; C10 on C9 axial    0.111
4          O1-N2-C4-C5 -166°; C8-C9-C10-O11 56°; C9-C10-O11-H33 166°; C9-C10-C12-C13 -59°; N2 on C4 equatorial; C10 on C9 axial  0.142
5          O1-N2-C4-C5 32°; C8-C9-C10-O11 -60°; C9-C10-O11-H33 -81°; C9-C10-C12-C13 -105°; hydrogen bond O11-H···O1 2.10 Å       0.174

## O=[N+]([O-])[C@@H]1CCCC[C@H]1[C@H](O)c1cccc2cnccc12

conformer  shape                                                                                                                         relative energy (eV)
1          O1-N2-C4-C5 78°; C8-C9-C10-O11 59°; C9-C10-O11-H33 168°; C9-C10-C12-C13 102°; N2 on C4 equatorial; C10 on C9 equatorial       0.000
2          O1-N2-C4-C5 -96°; C8-C9-C10-O11 63°; C9-C10-O11-H33 -60°; C9-C10-C12-C13 109°; N2 on C4 equatorial; C10 on C9 equatorial      0.110
3          O1-N2-C4-C5 -103°; C8-C9-C10-O11 -49°; C9-C10-O11-H33 -169°; C9-C10-C12-C13 -111°; N2 on C4 equatorial; C10 on C9 equatorial  0.144
4          O1-N2-C4-C5 64°; C8-C9-C10-O11 -174°; C9-C10-O11-H33 -173°; C9-C10-C12-C13 84°; N2 on C4 equatorial; C10 on C9 equatorial     0.159

## O=[N+]([O-])[C@@H]1CCCC[C@@H]1NCC(F)F

conformer  shape                                                                                                                                                  relative energy (eV)
1          O1-N2-C4-C5 -129°; C8-C9-N10-C11 165°; C9-N10-C11-C12 180°; N10-C11-C12-F13 62°; N2 on C4 axial; N10 on C9 equatorial                                  0.000
2          O1-N2-C4-C5 41°; C8-C9-N10-C11 77°; C9-N10-C11-C12 -176°; N10-C11-C12-F13 -64°; N2 on C4 equatorial; N10 on C9 axial; hydrogen bond N10-H···O1 2.20 Å  0.003
3          O1-N2-C4-C5 27°; C8-C9-N10-C11 135°; C9-N10-C11-C12 -90°; N10-C11-C12-F13 -178°; N2 on C4 equatorial; N10 on C9 axial                                  0.041
4          O1-N2-C4-C5 54°; C8-C9-N10-C11 167°; C9-N10-C11-C12 -64°; N10-C11-C12-F13 -174°; N2 on C4 axial; N10 on C9 equatorial                                  0.077
5          O1-N2-C4-C5 -110°; C8-C9-N10-C11 175°; C9-N10-C11-C12 -160°; N10-C11-C12-F13 71°; N2 on C4 axial; N10 on C9 equatorial                                 0.089